# Conformers (calculated, isolated molecules, atoms numbered as in the SMILES, hydrogens last, machine-learned potential, ±0.1 kcal/mol)

## N[C@H]1C[C@](F)(C(=O)Oc2nnn[nH]2)[C@@H](Cl)C[C@H](C(F)(F)F)N1

{"conformer": "1", "shape": "H23-N1-C2-C3 -55°; C3-C4-C6-O7 -56°; C4-C6-O8-C9 179°; C6-O8-C9-N10 176°; C16-C17-C18-F19 -66°", "delta_e_kcal_per_mol": 0.00}
{"conformer": "2", "shape": "H23-N1-C2-C3 -47°; C3-C4-C6-O7 112°; C4-C6-O8-C9 178°; C6-O8-C9-N10 -174°; C16-C17-C18-F19 -67°", "delta_e_kcal_per_mol": 0.57}
{"conformer": "3", "shape": "H23-N1-C2-C3 173°; C3-C4-C6-O7 111°; C4-C6-O8-C9 179°; C6-O8-C9-N10 -174°; C16-C17-C18-F19 -62°", "delta_e_kcal_per_mol": 0.61}
{"conformer": "4", "shape": "H23-N1-C2-C3 -46°; C3-C4-C6-O7 109°; C4-C6-O8-C9 179°; C6-O8-C9-N10 -176°; C16-C17-C18-F19 179°", "delta_e_kcal_per_mol": 0.63}
{"conformer": "5", "shape": "H23-N1-C2-C3 -48°; C3-C4-C6-O7 -68°; C4-C6-O8-C9 -179°; C6-O8-C9-N10 177°; C16-C17-C18-F19 54°", "delta_e_kcal_per_mol": 1.26}

## O=C(O)[C@H](N1C[C@H](Br)CC[C@H]1Br)N(C(F)F)C(F)(F)F

{"conformer": "1", "shape": "O1-C2-O3-H21 -2°; O1-C2-C4-N5 -109°; C2-C4-N5-C6 33°; C2-C4-N13-C14 82°; C4-N13-C14-F15 113°; C4 on N5 equatorial; Br8 on C7 axial; Br12 on C11 axial", "delta_e_kcal_per_mol": 0.00}
{"conformer": "2", "shape": "O1-C2-O3-H21 174°; O1-C2-C4-N5 -148°; C2-C4-N5-C6 63°; C2-C4-N13-C14 -98°; C4-N13-C14-F15 -60°; C4 on N5 equatorial; Br8 on C7 axial; Br12 on C11 axial; hydrogen bond O3-H···N5 2.17 Å", "delta_e_kcal_per_mol": 2.48}
{"conformer": "3", "shape": "O1-C2-O3-H21 176°; O1-C2-C4-N5 -31°; C2-C4-N5-C6 -17°; C2-C4-N13-C14 86°; C4-N13-C14-F15 -166°; C4 on N5 equatorial; Br8 on C7 axial; Br12 on C11 axial; hydrogen bond O3-H···N13 2.04 Å", "delta_e_kcal_per_mol": 3.69}
{"conformer": "4", "shape": "O1-C2-O3-H21 -1°; O1-C2-C4-N5 120°; C2-C4-N5-C6 9°; C2-C4-N13-C14 -65°; C4-N13-C14-F15 -134°; C4 on N5 equatorial; Br8 on C7 axial; Br12 on C11 axial", "delta_e_kcal_per_mol": 4.04}
{"conformer": "5", "shape": "O1-C2-O3-H21 -180°; O1-C2-C4-N5 153°; C2-C4-N5-C6 -66°; C2-C4-N13-C14 43°; C4-N13-C14-F15 135°; hydrogen bond O3-H···N5 2.08 Å", "delta_e_kcal_per_mol": 9.34}

## C=CO[C@H](/C=C\C#CC)CCO

{"conformer": "1", "shape": "C1-C2-O3-C4 -1°; C2-O3-C4-C5 -74°; O3-C4-C5-C6 137°; O3-C4-C10-C11 -58°; C4-C10-C11-O12 77°", "delta_e_kcal_per_mol": 0.00}
{"conformer": "2", "shape": "C1-C2-O3-C4 0°; C2-O3-C4-C5 -76°; O3-C4-C5-C6 136°; O3-C4-C10-C11 -55°; C4-C10-C11-O12 -56°", "delta_e_kcal_per_mol": 0.81}
{"conformer": "3", "shape": "C1-C2-O3-C4 173°; C2-O3-C4-C5 -69°; O3-C4-C5-C6 120°; O3-C4-C10-C11 -58°; C4-C10-C11-O12 76°", "delta_e_kcal_per_mol": 1.15}
{"conformer": "4", "shape": "C1-C2-O3-C4 -1°; C2-O3-C4-C5 -76°; O3-C4-C5-C6 133°; O3-C4-C10-C11 -175°; C4-C10-C11-O12 -79°", "delta_e_kcal_per_mol": 1.35}
{"conformer": "5", "shape": "C1-C2-O3-C4 0°; C2-O3-C4-C5 -76°; O3-C4-C5-C6 136°; O3-C4-C10-C11 -61°; C4-C10-C11-O12 -175°", "delta_e_kcal_per_mol": 1.73}